Conformers, computed (isolated molecules, atoms numbered as in the SMILES, hydrogens last, machine-learned potential, ±0.4 kJ/mol):

**C=Cc1cc(Cc2nccs2)on1**

conformer: shape, relative energy (kJ/mol)
- 1: C1-C2-C3-C4 -1°; C4-C5-C6-C7 -24°; C5-C6-C7-N8 74°, 0.0
- 2: C1-C2-C3-C4 -1°; C4-C5-C6-C7 -105°; C5-C6-C7-N8 -153°, 1.5
- 3: C1-C2-C3-C4 0°; C4-C5-C6-C7 61°; C5-C6-C7-N8 -90°, 1.7
- 4: C1-C2-C3-C4 -180°; C4-C5-C6-C7 -60°; C5-C6-C7-N8 89°, 8.4

**CC#CCC(=O)C[C@@H](O)CCl**

- 1: C3-C4-C5-O6 122°; C4-C5-C7-C8 169°; C5-C7-C8-O9 62°; C7-C8-O9-H20 -61°; C7-C8-C10-Cl11 65°; hydrogen bond O9-H···O6 2.06 Å, 0.0
- 2: C3-C4-C5-O6 141°; C4-C5-C7-C8 -161°; C5-C7-C8-O9 -61°; C7-C8-O9-H20 55°; C7-C8-C10-Cl11 59°; hydrogen bond O9-H···O6 2.04 Å, 0.1
- 3: C3-C4-C5-O6 117°; C4-C5-C7-C8 171°; C5-C7-C8-O9 167°; C7-C8-O9-H20 72°; C7-C8-C10-Cl11 -64°, 4.0
- 4: C3-C4-C5-O6 128°; C4-C5-C7-C8 -180°; C5-C7-C8-O9 168°; C7-C8-O9-H20 175°; C7-C8-C10-Cl11 -178°, 4.8
- 5: C3-C4-C5-O6 -122°; C4-C5-C7-C8 102°; C5-C7-C8-O9 -55°; C7-C8-O9-H20 175°; C7-C8-C10-Cl11 -180°, 4.9